## Snake cut from different solids and heated, 1.5 ps at each temperature, calculated

cut from,atoms,300 K,700 K,1100 K,1600 K,2200 K
silver,Ag32,loses its shape without heat,loses its shape without heat,loses its shape without heat,loses its shape without heat,loses its shape without heat
potassium bromide,K17Br17,holds its shape,holds its shape,bends but holds,loses its order,loses its order and sheds a piece
silver chloride,Ag15Cl15,loses its shape without heat,loses its shape without heat,loses its shape without heat,loses its shape without heat,loses its shape without heat
silicon,H44Si28,holds its shape,holds its shape,holds its shape,holds its shape,bends but holds
lithium fluoride,Li16F16,holds its shape,holds its shape,bends but holds,loses its order,loses its order and sheds a piece
germanium,Ge29H36,holds its shape,holds its shape,holds its shape,holds its shape,holds its shape
gold,Au32,loses its shape without heat,loses its shape without heat,loses its shape without heat,loses its shape without heat,loses its shape without heat
calcium oxide,Ca14O14,holds its shape,holds its shape,holds its shape,bends but holds,rearranges
table salt,Na15Cl15,loses its shape without heat,loses its shape without heat,loses its shape without heat,loses its shape without heat,loses its shape without heat
silicon carbide,C14H42Si15,holds its shape,holds its shape,holds its shape,holds its shape,holds its shape
zinc sulfide,Zn10S10,loses its shape without heat,loses its shape without heat,loses its shape without heat,loses its shape without heat,loses its shape without heat
copper,Cu34,loses its shape without heat,loses its shape without heat,loses its shape without heat,loses its shape without heat,loses its shape without heat
diamond,C30H46,holds its shape,holds its shape,bends but holds,bends but holds,holds its shape
magnesium oxide,Mg12O12,bends but holds,bends but holds,bends but holds,bends but holds,loses a piece
copper chloride,Cu10Cl10,loses its shape without heat,loses its shape without heat,loses its shape without heat,loses its shape without heat,loses its shape without heat